# Calculated geometry and vibrations (isolated molecules, Å, at the energy minimum)

## C=C/C=C\C(=O)OCCC=C, C9H12O2

23
C=C/C=C\C(=O)OCCC=C
C -1.01 -3.59 3.25
C -0.72 -2.74 2.25
C -1.66 -2.49 1.19
C -1.52 -1.67 0.13
C -0.32 -0.84 -0.14
O 0.69 -0.79 0.51
O -0.51 -0.13 -1.27
C 0.57 0.73 -1.65
C 0.52 2.04 -0.88
C 1.67 2.92 -1.27
C 1.54 4.09 -1.90
H -0.31 -3.79 4.05
H -1.97 -4.10 3.28
H 0.23 -2.23 2.22
H -2.60 -3.03 1.26
H -2.32 -1.57 -0.59
H 1.51 0.21 -1.48
H 0.43 0.90 -2.71
H 0.57 1.81 0.19
H -0.42 2.54 -1.08
H 2.66 2.56 -1.02
H 2.40 4.69 -2.17
H 0.56 4.47 -2.16

Vibrational wavenumbers, cm⁻¹: 27, 49, 72, 80, 108, 134, 160, 250, 280, 303, 348, 354, 431, 475, 608, 618, 654, 748, 773, 803, 848, 897, 941, 946, 952, 962, 1004, 1012, 1024, 1049, 1051, 1081, 1153, 1191, 1227, 1269, 1272, 1306, 1312, 1327, 1343, 1403, 1422, 1460, 1481, 1493, 1503, 1635, 1689, 1696, 1768, 3050, 3079, 3100, 3141, 3143, 3145, 3148, 3151, 3209, 3221, 3236, 3246
Zero-point energy: 119.9 kcal/mol
Entropy at 298.15 K (vibrations below 60 cm^-1 counted as 60): 458.6 J/(mol K)
Rotational constants (GHz): 3.597, 0.386, 0.363

## C=C/C=C\C(=O)OCCCl, C7H9ClO2

19
C=C/C=C\C(=O)OCCCl
C -2.84 2.30 1.70
C -1.83 1.62 1.13
C -1.10 0.62 1.88
C -0.07 -0.14 1.45
C 0.50 -0.09 0.10
O 0.18 0.63 -0.81
O 1.50 -1.00 -0.01
C 2.16 -1.04 -1.28
C 1.34 -1.83 -2.27
Cl 2.27 -1.98 -3.78
H -3.13 2.12 2.73
H -3.39 3.05 1.15
H -1.54 1.81 0.11
H -1.42 0.47 2.91
H 0.38 -0.85 2.12
H 2.33 -0.02 -1.64
H 3.11 -1.53 -1.09
H 0.41 -1.32 -2.50
H 1.14 -2.83 -1.90

Vibrational wavenumbers, cm⁻¹: 32, 57, 76, 107, 132, 161, 236, 281, 294, 349, 358, 450, 610, 620, 749, 772, 793, 803, 847, 896, 948, 958, 1004, 1040, 1050, 1075, 1090, 1154, 1216, 1244, 1269, 1293, 1314, 1333, 1402, 1417, 1482, 1497, 1503, 1635, 1688, 1771, 3093, 3106, 3146, 3150, 3154, 3180, 3209, 3221, 3247
Zero-point energy: 93.7 kcal/mol
Entropy at 298.15 K (vibrations below 60 cm^-1 counted as 60): 437.7 J/(mol K)
Rotational constants (GHz): 3.585, 0.382, 0.356

## C=C/C=C/C(=O)OCN, C6H9NO2

18
C=C/C=C/C(=O)OCN
C -2.28 -3.55 0.35
C -1.16 -2.86 0.14
C -1.11 -1.41 0.18
C 0.00 -0.69 -0.02
C -0.04 0.78 0.04
O -1.02 1.45 0.27
O 1.18 1.31 -0.19
C 1.22 2.77 -0.15
N 2.53 3.23 -0.43
H -2.29 -4.63 0.31
H -3.21 -3.05 0.56
H -0.23 -3.38 -0.07
H -2.03 -0.87 0.40
H 0.95 -1.16 -0.23
H 0.91 3.08 0.84
H 0.52 3.14 -0.89
H 2.84 2.95 -1.35
H 3.20 2.89 0.25

Vibrational wavenumbers, cm⁻¹: 43, 80, 92, 136, 173, 210, 242, 328, 345, 389, 433, 540, 626, 750, 761, 814, 888, 935, 942, 942, 967, 989, 1002, 1041, 1166, 1196, 1232, 1261, 1298, 1319, 1337, 1389, 1423, 1460, 1518, 1648, 1680, 1697, 1766, 3095, 3151, 3154, 3162, 3170, 3197, 3248, 3536, 3626
Zero-point energy: 92.1 kcal/mol
Entropy at 298.15 K (vibrations below 60 cm^-1 counted as 60): 410.4 J/(mol K)
Rotational constants (GHz): 7.023, 0.573, 0.533